Calculated enthalpies of isomers (gas phase, 298.15 K):

C18H20ClN3O2 (±1.4 kJ/mol)

isomer: ΔH relative to the lowest isomer listed (kJ/mol)
O=C(C[C@@]12CNC[C@@H](Cl)[C@H]1CCN2)Oc1cccc2cnccc12: 19
O=C(C[C@@]12CNC[C@H](Cl)[C@H]1CCN2)Oc1cccc2cnccc12: 12
O=C(C[C@@]12CNC[C@@H](Cl)[C@@H]1CCN2)Oc1cccc2cnccc12: 3
O=C(C[C@@]12CNC[C@H](Cl)[C@@H]1CCN2)Oc1cccc2cnccc12: 0

C4H6FNO (±0.7 kJ/mol)

C/C=N\C(=O)CF: 3
C/C=N/C(=O)CF: 0

C9H5ClO3 (±2 kJ/mol)

O=CC(=O)C(=O)c1ccc(Cl)cc1: 131
O=C(O)c1cc2ccc(Cl)cc2o1: 2
O=C(O)c1ccc2cc(Cl)oc2c1: 0

C6H5ClO2 (±1.7 kJ/mol)

C#CCC(=O)C(=O)CCl: 236
C#C[C@@H]1C[C@@H](Cl)C(=O)O1: 177
CC#CC(=O)CC(=O)Cl: 176
O=Cc1ccc(CCl)o1: 95
CC(=O)c1cocc1Cl: 95
O=c1ccoc(CCl)c1: 87
CC(=O)c1ccc(Cl)o1: 80
Oc1cccc(Cl)c1O: 0

C11H14 (±0.9 kJ/mol)

C#CC[C@@H]1C=CCC[C@@H]1C=C: 5
C#CC[C@@H]1C=CCC[C@H]1C=C: 0

C6H11NO3 (±0.8 kJ/mol)

COC/N=C\COC(C)=O: 15
COC/N=C/COC(C)=O: 0

C10H17NO2 (±1 kJ/mol)

CC(=O)N[C@@H]1CC[C@@H]2CCC[C@H]2O1: 13
CC(=O)N[C@@H]1CC[C@H]2CCC[C@H]2O1: 10
CC(=O)N[C@@H]1CC[C@H]2CCC[C@@H]2O1: 8
CC(=O)N[C@@H]1CC[C@@H]2CCC[C@@H]2O1: 0

C11H11NO3 (±1 kJ/mol)

COC(=O)/C=C\C=N/Oc1ccccc1: 11
COC(=O)/C=C/C=N\Oc1ccccc1: 6
COC(=O)/C=C\C=N\Oc1ccccc1: 4
COC(=O)/C=C/C=N/Oc1ccccc1: 0